## Bond lengths and angles (computed, gas phase, atoms numbered as in the SMILES, hydrogens last)

### C[Si](C)(C)COC(=N)COc1ccccc1

bond: length (Å)
- C1-Si2: 1.867
- Si2-C3: 1.865
- Si2-C4: 1.865
- Si2-C5: 1.886
- C5-O6: 1.444
- O6-C7: 1.344
- C7=N8: 1.263
- C7-C9: 1.512
- C9-O10: 1.407
- O10-C11: 1.370
- C11:C12: 1.391
- C12:C13: 1.394
- C13:C14: 1.387
- C14:C15: 1.394
- C15:C16: 1.386
- C16:C11: 1.394

angle: value (degrees)
- C1-Si2-C3: 110.8
- C1-Si2-C4: 110.7
- C1-Si2-C5: 107.3
- C3-Si2-C4: 110.4
- C3-Si2-C5: 108.8
- C4-Si2-C5: 108.7
- Si2-C5-O6: 107.8
- C5-O6-C7: 115.8
- O6-C7-N8: 123.1
- O6-C7-C9: 109.1
- N8-C7-C9: 127.8
- C7-C9-O10: 112.7
- C9-O10-C11: 117.6
- O10-C11-C12: 124.4

### C[Si](C)(C)COC(=N)Cc1ccccc1

bond: length (Å)
- C1-Si2: 1.863
- Si2-C3: 1.873
- Si2-C4: 1.867
- Si2-C5: 1.908
- C5-O6: 1.446
- O6-C7: 1.338
- C7=N8: 1.270
- C7-C9: 1.512
- C9-C10: 1.500
- C10:C11: 1.394
- C11:C12: 1.391
- C12:C13: 1.390
- C13:C14: 1.391
- C14:C15: 1.390
- C15:C10: 1.395

angle: value (degrees)
- C1-Si2-C3: 108.9
- C1-Si2-C4: 111.9
- C1-Si2-C5: 111.1
- C3-Si2-C4: 108.8
- C3-Si2-C5: 106.1
- C4-Si2-C5: 109.8
- Si2-C5-O6: 114.5
- C5-O6-C7: 115.8
- O6-C7-N8: 121.5
- O6-C7-C9: 109.9
- N8-C7-C9: 128.6
- C7-C9-C10: 113.4
- C9-C10-C11: 120.8
- C9-C10-C15: 120.3